Enthalpies of isomers (computed, isolated molecules, 298.15 K):

**C7H12O2Si (±0.8 kJ/mol)**

isomer: ΔH relative to the lowest isomer listed (kJ/mol)
O=C(O)C[C@@H]1C[C@@H]1/C=C\[SiH3]: 9
O=C(O)C[C@@H]1C[C@H]1/C=C\[SiH3]: 6
O=C(O)C[C@@H]1C[C@@H]1/C=C/[SiH3]: 3
O=C(O)C[C@@H]1C[C@H]1/C=C/[SiH3]: 0

**C5H9ClS (±0.7 kJ/mol)**

CSC/C=C\CCl: 5
CSC/C=C/CCl: 0

**C10H12F3NO (±1 kJ/mol)**

C=C[C@@H](CC#N)C[C@@H](C=C)OC(F)(F)F: 3
C=C[C@@H](CC#N)C[C@H](C=C)OC(F)(F)F: 0

**C7H10N2S (±1.9 kJ/mol)**

C=C[C@@H](CC#N)N/C=C\S: 163
CN(C)c1cc(S)ccn1: 45
CN(C)c1cccc(S)n1: 37
CCc1ncc(SC)cn1: 30
CC(C)c1cnc(S)cn1: 27
CCc1ncc(S)c(C)n1: 0